Bond dissociation enthalpies (computed, gas phase, 298.15 K, from a machine-learned potential, ±2 kJ/mol):

CSc1ccnc(Cl)n1:

bond: radicals formed; bond dissociation enthalpy (kJ/mol)
C-S: methyl radical, [CH3] + [S]c1ccnc(Cl)n1; 328.8
C-S: C[S] + Clc1n[c]ccn1; 361.4
C-Cl: CSc1ccn[c]n1 + chlorine atom, [Cl]; 391.0
C-H: [CH2]Sc1ccnc(Cl)n1 + hydrogen atom, [H]; 399.6
C-H: CSc1[c]cnc(Cl)n1 + hydrogen atom, [H]; 484.3
C-H: CSc1c[c]nc(Cl)n1 + hydrogen atom, [H]; 452.5

CSc1ccnc(N(C)C)n1:

C-S: methyl radical, [CH3] + CN(C)c1nccc([S])n1; 319.2
C-S: C[S] + CN(C)c1n[c]ccn1; 352.4
C-N: CSc1ccn[c]n1 + C[N]C; 430.1
C-N: C[N]c1nccc(SC)n1 + methyl radical, [CH3]; 346.1
C-H: [CH2]Sc1ccnc(N(C)C)n1 + hydrogen atom, [H]; 396.7
C-H: CSc1[c]cnc(N(C)C)n1 + hydrogen atom, [H]; 486.1
C-H: CSc1c[c]nc(N(C)C)n1 + hydrogen atom, [H]; 444.8
C-H: [CH2]N(C)c1nccc(SC)n1 + hydrogen atom, [H]; 380.5

CSc1ccnc(N)n1:

C-S: methyl radical, [CH3] + Nc1nccc([S])n1; 320.4
C-S: C[S] + Nc1n[c]ccn1; 354.7
C-N: CSc1ccn[c]n1 + amino radical, [NH2]; 464.0
C-H: [CH2]Sc1ccnc(N)n1 + hydrogen atom, [H]; 397.3
C-H: CSc1[c]cnc(N)n1 + hydrogen atom, [H]; 486.3
C-H: CSc1c[c]nc(N)n1 + hydrogen atom, [H]; 448.0
N-H: CSc1ccnc([NH])n1 + hydrogen atom, [H]; 432.3